Proton affinities (computed, isolated molecules, 298.15 K, from a machine-learned potential, ±2 kJ/mol):

NC(N)C(=O)NCCc1ccccc1:

| ion formed | atom | proton affinity (kJ/mol) |
| --- | --- | --- |
| NC([NH3+])C(=O)NCCc1ccccc1 | N | 951 |
| NC(N)C(=[OH+])NCCc1ccccc1 | O | 943 |

NC(N)C(=O)NCF:

| ion formed | atom | proton affinity (kJ/mol) |
| --- | --- | --- |
| NC([NH3+])C(=O)NCF | N | 909 |
| NC(N)C(=[OH+])NCF | O | 893 |

NC(O)C(=O)NCBr:

| ion formed | atom | proton affinity (kJ/mol) |
| --- | --- | --- |
| [NH3+]C(O)C(=O)NCBr | N | 876 |
| NC(O)C(=[OH+])NCBr | O | 874 |

NC(O)C(=O)NCC(=O)O:

| ion formed | atom | proton affinity (kJ/mol) |
| --- | --- | --- |
| [NH3+]C(O)C(=O)NCC(=O)O | N | 902 |
| NC(O)C(=[OH+])NCC(=O)O | O | 894 |
| NC([OH2+])C(=O)NCC(=O)O | O | 844 |